**Conformers (calculated, isolated molecules, atoms numbered as in the SMILES, hydrogens last, ±0.1 kcal/mol)**

C=Cn1cnnc1S(C)(=O)=O:

conformer  shape                               energy above the lowest (kcal/mol)
1          C1-C2-N3-C4 -18°; N6-C7-S8-C9 -9°   0.00
2          C1-C2-N3-C4 0°; N6-C7-S8-C9 0°      0.12
3          C1-C2-N3-C4 -179°; N6-C7-S8-C9 0°   1.35
4          C1-C2-N3-C4 153°; N6-C7-S8-C9 113°  5.82

CS(=O)(=O)c1ccc(CCCc2c[nH]nn2)o1:

conformer  shape                                                                                             energy above the lowest (kcal/mol)
1          C1-S2-C5-C6 126°; C7-C8-C9-C10 119°; C8-C9-C10-C11 -66°; C9-C10-C11-C12 69°; C10-C11-C12-C13 48°  0.00
2          C1-S2-C5-C6 125°; C7-C8-C9-C10 61°; C8-C9-C10-C11 70°; C9-C10-C11-C12 -69°; C10-C11-C12-C13 111°  0.39
3          C1-S2-C5-C6 108°; C7-C8-C9-C10 82°; C8-C9-C10-C11 54°; C9-C10-C11-C12 60°; C10-C11-C12-C13 -124°  0.72

C#Cc1cc(Nc2conn2)ccc1C(C)=O:

conformer  shape                                                       energy above the lowest (kcal/mol)
1          C4-C5-N6-C7 17°; C5-N6-C7-C8 5°; C13-C14-C15-C16 167°       0.00
2          C4-C5-N6-C7 167°; C5-N6-C7-C8 -14°; C13-C14-C15-C16 -166°   0.29
3          C4-C5-N6-C7 157°; C5-N6-C7-C8 -3°; C13-C14-C15-C16 167°     0.37
4          C4-C5-N6-C7 -11°; C5-N6-C7-C8 -115°; C13-C14-C15-C16 -167°  1.46

[SiH3]C#CCS:

conformer  shape               energy above the lowest (kcal/mol)
1          C3-C4-S5-H11 59°    0.00
2          C3-C4-S5-H11 -180°  0.78